Calculated effects of one substituent (gas phase, 298.15 K, machine-learned potential, ±0.03 eV):

Bond dissociation enthalpy:

| substituent | molecule | product | bond dissociation enthalpy (eV) |
| --- | --- | --- | --- |
| isopropyl | C#CCCCCC(C)C | C#CC[CH]CCC(C)C + [H] | 4.332 |
| vinyl | C#CCCCCC=C | C#CC[CH]CCC=C + [H] | 4.332 |
| nitro | C#CCCCC[N+](=O)[O-] | C#CC[CH]CC[N+](=O)[O-] + [H] | 4.336 |
| chloro | C#CCCCCCl | C#CC[CH]CCCl + [H] | 4.346 |
| hydroxymethyl | C#CCCCCCO | C#CC[CH]CCCO + [H] | 4.348 |
| tert-butyl | C#CCCCCC(C)(C)C | C#CC[CH]CCC(C)(C)C + [H] | 4.350 |
| fluoro | C#CCCCCF | C#CC[CH]CCF + [H] | 4.353 |
| carboxy | C#CCCCCC(=O)O | C#CC[CH]CCC(=O)O + [H] | 4.354 |

| substituent | molecule | product | bond dissociation enthalpy (eV) |
| --- | --- | --- | --- |
| aminomethyl | NCc1ccnc(-c2ccccc2)n1 | NCc1c[c]nc(-c2ccccc2)n1 + [H] | 4.603 |
| acetyl | CC(=O)c1ccnc(-c2ccccc2)n1 | CC(=O)c1c[c]nc(-c2ccccc2)n1 + [H] | 4.621 |
| methoxycarbonyl | COC(=O)c1ccnc(-c2ccccc2)n1 | COC(=O)c1c[c]nc(-c2ccccc2)n1 + [H] | 4.625 |
| amino | Nc1ccnc(-c2ccccc2)n1 | Nc1c[c]nc(-c2ccccc2)n1 + [H] | 4.629 |
| methylthio | CSc1ccnc(-c2ccccc2)n1 | CSc1c[c]nc(-c2ccccc2)n1 + [H] | 4.629 |
| chloro | Clc1ccnc(-c2ccccc2)n1 | Clc1c[c]nc(-c2ccccc2)n1 + [H] | 4.637 |
| hydroxy | Oc1ccnc(-c2ccccc2)n1 | Oc1c[c]nc(-c2ccccc2)n1 + [H] | 4.658 |
| fluoro | Fc1ccnc(-c2ccccc2)n1 | Fc1c[c]nc(-c2ccccc2)n1 + [H] | 4.665 |

Deprotonation enthalpy:

| substituent | molecule | product | deprotonation enthalpy (eV) |
| --- | --- | --- | --- |
| nitro | C#CCC(=O)Nc1cccc([N+](=O)[O-])c1 | C#C[CH-]C(=O)Nc1cccc([N+](=O)[O-])c1 | 14.753 |
| cyano | C#CCC(=O)Nc1cccc(C#N)c1 | C#C[CH-]C(=O)Nc1cccc(C#N)c1 | 14.779 |
| acetyl | C#CCC(=O)Nc1cccc(C(C)=O)c1 | C#C[CH-]C(=O)Nc1cccc(C(C)=O)c1 | 14.888 |
| carboxy | C#CCC(=O)Nc1cccc(C(=O)O)c1 | C#C[CH-]C(=O)Nc1cccc(C(=O)O)c1 | 14.926 |
| mercapto | C#CCC(=O)Nc1cccc(S)c1 | C#C[CH-]C(=O)Nc1cccc(S)c1 | 14.975 |
| ethynyl | C#CCC(=O)Nc1cccc(C#C)c1 | C#C[CH-]C(=O)Nc1cccc(C#C)c1 | 14.993 |
| vinyl | C#CCC(=O)Nc1cccc(C=C)c1 | C#C[CH-]C(=O)Nc1cccc(C=C)c1 | 15.056 |
| isopropyl | C#CCC(=O)Nc1cccc(C(C)C)c1 | C#C[CH-]C(=O)Nc1cccc(C(C)C)c1 | 15.100 |